## Calculated electron affinities of radicals (isolated molecules, 298.15 K, from a machine-learned potential, ±0.6 kcal/mol)

radical: anion, electron affinity (kcal/mol)
[NH]Cc1ccc2ccc(C3CC3)cc2n1: [NH-]Cc1ccc2ccc(C3CC3)cc2n1, 27.9